## Conformers of C[C@@H]1CNCC[C@H]1Cc1nnnc2c1CCC2, calculated (gas phase, atoms numbered as in the SMILES, hydrogens last, from a machine-learned potential, ±0.1 kcal/mol)

| conformer | shape | energy above the lowest (kcal/mol) |
| --- | --- | --- |
| 1 | C6-C7-C8-C9 -60°; C7-C8-C9-N10 -74°; C1 on C2 equatorial; C8 on C7 equatorial | 0.00 |
| 2 | C6-C7-C8-C9 65°; C7-C8-C9-N10 84°; C1 on C2 equatorial; C8 on C7 equatorial | 0.53 |
| 3 | C6-C7-C8-C9 -65°; C7-C8-C9-N10 97°; C1 on C2 equatorial; C8 on C7 equatorial | 0.56 |
| 4 | C6-C7-C8-C9 -59°; C7-C8-C9-N10 -73°; C1 on C2 equatorial; C8 on C7 equatorial | 0.83 |
| 5 | C6-C7-C8-C9 -62°; C7-C8-C9-N10 102°; C1 on C2 equatorial; C8 on C7 equatorial | 0.94 |